# Calculated reaction enthalpies from bond strengths (gas phase, 298.15 K, bond dissociation enthalpies in kcal/mol, ±0.5 kcal/mol)

CC(=O)Nc1nc(N)cs1 + bromine, BrBr → CC(=O)Nc1nc(Br)cs1 + NBr: ΔH 18.5 kcal/mol
  broken: C-N in CC(=O)Nc1nc(N)cs1 107.0, Br-Br in bromine, BrBr 46.0
  formed: C-Br in CC(=O)Nc1nc(Br)cs1 82.4, N-Br in NBr 52.1